# Calculated electron affinities of radicals (gas phase, 298.15 K, ±2 kJ/mol)

| radical | anion | electron affinity (kJ/mol) |
| --- | --- | --- |
| [O]C(=O)c1cccc2ccc(S)cc12 | O=C([O-])c1cccc2ccc(S)cc12 | 363.6 |
| O=C(O)c1cccc2ccc([S])cc12 | O=C(O)c1cccc2ccc([S-])cc12 | 255.8 |
| [O]C(=O)c1cccc2ccc([N+](=O)[O-])cc12 | O=C([O-])c1cccc2ccc([N+](=O)[O-])cc12 | 389.0 |